Calculated reaction energies (isolated molecules, 298.15 K, from a machine-learned potential, ±0.6 kcal/mol)

reaction: ΔH (kcal/mol)
Nc1c(Br)noc1O + hydrogen chloride (Cl) → Nc1c(Cl)noc1O + hydrogen bromide (Br): 1.2
CC(=O)C(O)[SiH3] → CC(=O)C(=O)[SiH3] + hydrogen ([H][H]): 24.3
CC(=O)C(O)[SiH3] + hydrogen ([H][H]) → CC(O)C(O)[SiH3]: -11.5
C=Cc1coc(Cl)n1 + water (O) → OCCc1coc(Cl)n1: -8.1
C=Cc1coc(Cl)n1 + hydrogen bromide (Br) → Clc1nc(CCBr)co1: -14.9
COOCC1CCC1 + hydrogen ([H][H]) → CCC(C)COOC: -35.3
COOCC1CCC1 + chlorine (ClCl) → COOCC1CC(Cl)C1 + hydrogen chloride (Cl): -32.2
COc1csnn1 + chlorine (ClCl) → COc1nnsc1Cl + hydrogen chloride (Cl): -22.6
COc1csnn1 + chlorine (ClCl) → ClCOc1csnn1 + hydrogen chloride (Cl): -29.0
CNc1ccco1 + nitric acid (O[N+](=O)[O-]) → CNc1occc1[N+](=O)[O-] + water (O): -34.8
CNc1ccco1 + chlorine (ClCl) → ClCNc1ccco1 + hydrogen chloride (Cl): -31.6